Calculated geometry (gas phase, Å, at the energy minimum):

23
C8H10N4O
C 1.319 -0.380 1.004
C -0.199 -0.113 -0.797
C 0.983 0.580 -0.167
O 0.486 2.772 -0.900
H 2.381 -0.368 1.237
H 1.009 1.921 2.066
H -2.683 -2.750 -1.900
N -1.003 -2.400 -0.763
C -2.119 -0.688 -2.054
C -1.200 0.291 -1.648
C -1.979 -1.987 -1.596
H -2.934 -0.440 -2.717
H -0.399 -0.117 2.076
H -1.265 1.316 -1.981
N 0.601 -0.040 2.229
H 1.817 0.512 -0.872
C 0.791 2.074 0.050
H 0.841 -0.693 2.963
N 1.038 2.563 1.287
H 0.840 3.539 1.424
N 0.947 -1.672 0.420
C -0.153 -1.458 -0.405
H 0.882 -2.462 1.044
SMILES: NC(=O)[C@@H]1c2cccnc2N[C@@H]1N